# Electron affinities of radicals (calculated, isolated molecules, 298.15 K, machine-learned potential, ±2 kJ/mol)

| radical | anion | electron affinity (kJ/mol) |
| --- | --- | --- |
| [CH2]C(=O)NCSCc1ccccc1 | [CH2-]C(=O)NCSCc1ccccc1 | 189.7 |
| [CH2]C(=O)NCSCN | [CH2-]C(=O)NCSCN | 193.9 |
| [CH2]C(=O)NCSCc1ccncc1 | [CH2-]C(=O)NCSCc1ccncc1 | 208.8 |
| CC(=O)OCS[CH]C#N | CC(=O)OCS[CH-]C#N | 209.5 |
| [CH2]C(=O)NCSCS(C)(=O)=O | [CH2-]C(=O)NCSCS(C)(=O)=O | 213.3 |
| [CH2]C(=O)NCSCO | [CH2-]C(=O)NCSCO | 225.1 |
| [CH2]C(=O)OCSCC#N | [CH2-]C(=O)OCSCC#N | 234.7 |
| CC(=O)NCS[CH]S(C)(=O)=O | CC(=O)NCS[CH-]S(C)(=O)=O | 265.5 |
| [CH2]S(=O)(=O)CSCNC(C)=O | [CH2-]S(=O)(=O)CSCNC(C)=O | 272.2 |
| CC(=O)[N]CSCN | CC(=O)[N-]CSCN | 295.3 |
| CC(=O)[N]CSCc1ccccc1 | CC(=O)[N-]CSCc1ccccc1 | 295.6 |
| CC(=O)NCSC[O] | CC(=O)NCSC[O-] | 301.9 |
| CC(=O)[N]CSCc1ccncc1 | CC(=O)[N-]CSCc1ccncc1 | 313.0 |
| CC(=O)[N]CSCO | CC(=O)[N-]CSCO | 321.1 |
| CC(=O)[N]CSCS(C)(=O)=O | CC(=O)[N-]CSCS(C)(=O)=O | 329.5 |